Computed vibrations (gas phase, harmonic)

CSc1ccc(/N=C\c2ccnnc2S(C)(=O)=O)nc1, C12H12N4O2S2

Harmonic vibrations (cm^-1): 20, 27, 31, 34, 54, 84, 87, 121, 161, 181, 203, 208, 245, 260, 281, 297, 312, 335, 347, 371, 390, 406, 431, 465, 517, 534, 547, 561, 604, 632, 656, 687, 730, 750, 781, 783, 812, 828, 857, 872, 909, 926, 945, 976, 976, 978, 990, 992, 1005, 1036, 1043, 1116, 1126, 1151, 1161, 1192, 1202, 1242, 1265, 1266, 1327, 1356, 1358, 1365, 1371, 1390, 1409, 1446, 1448, 1456, 1478, 1493, 1508, 1576, 1592, 1609, 1628, 1697, 3046, 3070, 3136, 3150, 3156, 3175, 3183, 3198, 3198, 3200, 3202, 3210
Zero-point energy: 6.350 eV
Entropy at 298.15 K (vibrations below 60 cm^-1 counted as 60): 591.6 J/(mol K)
Rotational constants (GHz): 0.583, 0.159, 0.153

CC(=O)[C@H]1Cc2nccnc2[C@@]1(CCO)NC(=O)C/C=N\O, C14H18N4O4

Harmonic vibrations (cm^-1): 18, 36, 46, 67, 80, 90, 92, 106, 137, 151, 165, 177, 198, 208, 224, 253, 285, 287, 310, 331, 341, 381, 398, 406, 452, 456, 488, 501, 511, 537, 567, 582, 601, 619, 636, 664, 683, 719, 726, 785, 807, 817, 848, 867, 880, 895, 917, 928, 941, 974, 980, 988, 1007, 1017, 1040, 1047, 1079, 1088, 1098, 1103, 1133, 1144, 1181, 1191, 1208, 1213, 1234, 1248, 1253, 1266, 1282, 1302, 1312, 1326, 1333, 1357, 1359, 1387, 1394, 1409, 1417, 1437, 1445, 1449, 1468, 1480, 1482, 1490, 1500, 1509, 1566, 1591, 1628, 1710, 1718, 1741, 3017, 3026, 3037, 3038, 3049, 3074, 3086, 3094, 3096, 3124, 3132, 3165, 3181, 3198, 3208, 3589, 3716, 3847
Zero-point energy: 8.770 eV
Entropy at 298.15 K (vibrations below 60 cm^-1 counted as 60): 621.1 J/(mol K)
Rotational constants (GHz): 0.342, 0.227, 0.190

C1CNCC[C@H]2C[C@H]3CCC[C@]23C1, C12H21N

Harmonic vibrations (cm^-1): 103, 134, 164, 209, 221, 268, 288, 303, 331, 379, 394, 429, 460, 484, 520, 551, 603, 629, 708, 733, 771, 818, 823, 848, 855, 871, 904, 906, 933, 942, 972, 987, 1009, 1011, 1026, 1045, 1069, 1099, 1114, 1117, 1135, 1154, 1179, 1188, 1200, 1220, 1230, 1241, 1249, 1255, 1265, 1277, 1285, 1292, 1308, 1314, 1329, 1340, 1363, 1382, 1387, 1404, 1413, 1420, 1456, 1478, 1478, 1488, 1494, 1501, 1505, 1508, 1513, 1516, 1524, 2939, 2981, 2995, 3021, 3030, 3034, 3040, 3053, 3054, 3054, 3058, 3064, 3068, 3072, 3076, 3085, 3095, 3114, 3122, 3124, 3560
Zero-point energy: 8.615 eV
Entropy at 298.15 K (vibrations below 60 cm^-1 counted as 60): 422.8 J/(mol K)
Rotational constants (GHz): 1.316, 0.694, 0.562

C1CNCC[C@H]2C[C@@H]3CCC[C@]32C1, C12H21N

Harmonic vibrations (cm^-1): 126, 143, 168, 181, 199, 226, 257, 300, 333, 362, 397, 398, 458, 485, 552, 565, 591, 661, 696, 728, 760, 787, 816, 848, 864, 876, 892, 913, 916, 951, 972, 996, 1001, 1021, 1040, 1049, 1053, 1082, 1091, 1122, 1156, 1163, 1172, 1196, 1198, 1220, 1234, 1246, 1251, 1262, 1264, 1281, 1285, 1305, 1314, 1321, 1330, 1345, 1359, 1374, 1377, 1388, 1405, 1422, 1439, 1479, 1485, 1488, 1492, 1494, 1498, 1502, 1508, 1513, 1518, 2979, 3000, 3002, 3020, 3023, 3035, 3048, 3055, 3057, 3064, 3065, 3066, 3068, 3079, 3082, 3093, 3103, 3117, 3119, 3130, 3581
Zero-point energy: 8.614 eV
Entropy at 298.15 K (vibrations below 60 cm^-1 counted as 60): 424.7 J/(mol K)
Rotational constants (GHz): 1.257, 0.704, 0.615

C1CNCC[C@H]2C[C@@H]3CCC[C@@]32C1, C12H21N

Harmonic vibrations (cm^-1): 70, 127, 156, 199, 215, 234, 242, 299, 341, 368, 386, 395, 424, 480, 528, 572, 599, 634, 690, 748, 804, 820, 844, 852, 868, 868, 900, 914, 930, 957, 974, 986, 1008, 1029, 1037, 1061, 1071, 1076, 1090, 1121, 1129, 1150, 1172, 1190, 1203, 1219, 1227, 1242, 1264, 1267, 1282, 1287, 1298, 1309, 1322, 1325, 1337, 1350, 1357, 1364, 1385, 1388, 1394, 1406, 1407, 1473, 1480, 1483, 1484, 1491, 1493, 1497, 1509, 1513, 1519, 3004, 3011, 3012, 3015, 3016, 3018, 3029, 3034, 3042, 3043, 3045, 3050, 3058, 3063, 3070, 3072, 3077, 3086, 3099, 3103, 3549
Zero-point energy: 8.594 eV
Entropy at 298.15 K (vibrations below 60 cm^-1 counted as 60): 430.6 J/(mol K)
Rotational constants (GHz): 1.353, 0.651, 0.563

CC(C)C1(C(C)C)COCS[C@H]2CSC[C@H]21, C13H24OS2

Harmonic vibrations (cm^-1): 63, 86, 98, 124, 146, 167, 188, 196, 219, 221, 229, 246, 263, 278, 297, 310, 326, 344, 362, 374, 405, 432, 458, 480, 487, 520, 559, 578, 653, 685, 723, 735, 757, 785, 846, 870, 919, 924, 933, 940, 949, 954, 972, 976, 984, 1002, 1017, 1036, 1052, 1075, 1098, 1127, 1131, 1148, 1157, 1174, 1193, 1205, 1213, 1227, 1238, 1262, 1270, 1293, 1306, 1345, 1346, 1352, 1358, 1363, 1372, 1384, 1394, 1408, 1415, 1420, 1430, 1435, 1471, 1488, 1493, 1494, 1501, 1502, 1504, 1509, 1517, 1522, 1525, 1530, 2999, 3026, 3027, 3035, 3035, 3038, 3039, 3047, 3052, 3055, 3061, 3083, 3088, 3099, 3104, 3105, 3117, 3122, 3123, 3123, 3126, 3127, 3148, 3160
Zero-point energy: 9.689 eV
Entropy at 298.15 K (vibrations below 60 cm^-1 counted as 60): 535.1 J/(mol K)
Rotational constants (GHz): 0.539, 0.406, 0.330